**Geometry and vibrations (computed, gas phase, Å, at the energy minimum)**

C#CC[C@H]1C(=O)NC(=O)[C@H]1C1CCC1, C11H13NO2:

27
C#CC[C@H]1C(=O)NC(=O)[C@H]1C1CCC1
C -1.6798 -1.1149 -2.0761
H -1.0643 -1.5685 -2.8510
H 2.6463 1.7871 0.2659
C 3.5942 -1.2829 0.2211
H -2.7006 -1.0229 -2.4371
O -2.4457 -0.0632 1.8076
O 0.5813 3.2545 1.0414
C -1.4608 -1.7969 -0.7076
H -1.1704 -2.8450 -0.6944
C 2.9118 -0.2924 0.1452
H 0.0742 -1.1167 1.6355
C -0.1342 -0.2563 1.0003
C -1.0091 0.1521 -1.5012
H -2.3141 -1.6456 -0.0498
H 0.5938 -1.1363 -0.8063
C -1.3901 0.4353 1.5076
H -1.8486 2.4840 1.7154
C -0.3556 -0.7544 -0.4283
C 0.9480 0.8339 1.1357
H -1.7555 0.8168 -1.0640
C 2.0549 0.8893 0.0878
H -0.3576 0.7324 -2.1521
N -1.1372 1.7991 1.5165
C 0.1653 2.1351 1.1991
H 1.6274 0.9868 -0.9102
H 1.4186 0.7367 2.1179
H 4.2078 -2.1471 0.2812

Harmonic vibrations (cm^-1): 41, 67, 82, 112, 123, 145, 175, 212, 237, 288, 344, 361, 411, 430, 493, 571, 603, 637, 645, 650, 654, 659, 727, 749, 774, 808, 851, 897, 916, 937, 941, 961, 974, 986, 1033, 1057, 1110, 1136, 1168, 1185, 1201, 1234, 1242, 1255, 1266, 1271, 1274, 1296, 1300, 1329, 1339, 1361, 1373, 1384, 1395, 1484, 1488, 1494, 1522, 1796, 1838, 2178, 3042, 3054, 3065, 3068, 3072, 3077, 3090, 3108, 3111, 3129, 3144, 3462, 3622
Zero-point energy: 6.045 eV
Entropy at 298.15 K (vibrations below 60 cm^-1 counted as 60): 472.2 J/(mol K)
Rotational constants (GHz): 0.780, 0.679, 0.463

C#CC[C@H]1C(=O)NC(=O)[C@@H]1C1CCC1, C11H13NO2:

27
C#CC[C@H]1C(=O)NC(=O)[C@@H]1C1CCC1
H 3.1881 2.0631 2.6951
C -0.6662 -1.0790 -0.5461
N 1.5587 1.3233 -1.7513
C -0.1929 1.4131 -0.2001
O 2.1390 -0.8977 -1.6744
O 0.6178 3.3901 -1.3877
H -1.1202 -0.8798 -1.5211
H 0.8540 -0.2569 0.7150
C -1.6909 -2.8436 0.1168
H -0.9229 1.5555 1.8218
H 0.4858 -2.7112 0.3185
C 2.2153 2.0646 2.2698
H 0.0341 -3.0758 -1.3537
C -1.7745 -1.3486 0.4979
H -2.3931 -3.0852 -0.6794
C 1.4633 0.0211 -1.2864
H 2.2392 1.6072 -2.4379
H -1.3937 -1.1843 1.5073
H -1.7910 -3.5752 0.9141
H -0.5701 3.1065 1.0639
C -0.2787 -2.5696 -0.4454
C 0.6781 2.2082 -1.1625
C 1.1052 2.0881 1.8013
H -2.7273 -0.8347 0.3856
C -0.2172 2.0815 1.1779
C 0.3673 -0.0150 -0.2341
H -1.2073 1.4344 -0.6051

Harmonic vibrations (cm^-1): 8, 61, 68, 92, 112, 134, 146, 215, 224, 299, 334, 343, 373, 417, 534, 589, 609, 620, 642, 650, 662, 667, 705, 762, 787, 810, 845, 900, 918, 920, 937, 962, 986, 995, 1043, 1073, 1111, 1130, 1164, 1201, 1204, 1220, 1236, 1253, 1259, 1262, 1272, 1290, 1292, 1326, 1336, 1355, 1376, 1386, 1402, 1477, 1482, 1491, 1518, 1798, 1840, 2177, 3030, 3047, 3049, 3053, 3061, 3069, 3071, 3104, 3111, 3130, 3143, 3461, 3620
Zero-point energy: 6.029 eV
Entropy at 298.15 K (vibrations below 60 cm^-1 counted as 60): 480.1 J/(mol K)
Rotational constants (GHz): 0.996, 0.515, 0.445

C#CC[C@H]1C(=O)NC(=O)[C@H]1CC=C, C10H11NO2:

24
C#CC[C@H]1C(=O)NC(=O)[C@H]1CC=C
C -0.9338 1.2453 -1.8280
O -1.7963 1.3132 -2.6660
C 0.6231 1.9769 -0.2654
H -1.0253 -1.6252 0.0417
H 0.4573 -2.6380 1.9082
C -0.3386 -0.0188 -1.2216
N -0.3429 2.3226 -1.1965
C -1.4326 -0.7124 -0.3917
C 1.2522 -0.2073 0.8742
H -0.6585 3.2698 -1.3292
H -2.7679 1.5230 2.2768
H 2.0191 0.4064 1.3518
C 1.2896 -2.6894 1.2176
H -2.2379 -0.9960 -1.0697
H -0.0565 -0.6946 -2.0265
H 1.7508 0.4384 -1.0957
H 2.6170 -1.6793 -0.0385
O 1.1722 2.7427 0.4833
C 1.7765 -1.5904 0.6434
H 1.7166 -3.6626 1.0249
C -1.9739 0.1411 0.6646
H 0.3996 -0.2313 1.5522
C 0.8814 0.4868 -0.4312
C -2.3911 0.8789 1.5213

Harmonic vibrations (cm^-1): 44, 70, 88, 99, 117, 152, 174, 245, 248, 292, 346, 378, 419, 430, 526, 564, 628, 634, 642, 652, 655, 665, 718, 786, 801, 859, 899, 940, 942, 958, 992, 1007, 1023, 1069, 1127, 1166, 1207, 1214, 1231, 1264, 1290, 1319, 1326, 1342, 1354, 1372, 1382, 1391, 1462, 1480, 1500, 1695, 1801, 1844, 2176, 3022, 3049, 3063, 3103, 3105, 3111, 3136, 3144, 3236, 3460, 3625
Zero-point energy: 5.211 eV
Entropy at 298.15 K (vibrations below 60 cm^-1 counted as 60): 464.3 J/(mol K)
Rotational constants (GHz): 1.058, 0.667, 0.586

C#CC[C@H]1C(=O)NC(=O)[C@H]1Cc1ccccc1, C14H13NO2:

30
C#CC[C@H]1C(=O)NC(=O)[C@H]1Cc1ccccc1
C 1.9829 1.5802 0.8928
H 1.8292 0.0599 2.3178
H 1.7040 -0.6885 -1.9399
H 0.4887 1.1191 -1.1562
C -1.2631 -3.0843 -1.3780
N -0.9715 2.6398 1.9743
H -1.9759 0.4574 0.5023
C -0.1464 0.4778 1.6099
O -0.0411 1.5804 3.7911
H 2.8800 3.5311 0.1651
C -0.3686 1.5850 2.6320
H -2.1003 -3.7504 -1.2233
H -1.1688 1.0853 -1.7085
C 1.0115 -2.7166 -2.0567
H 1.9536 -3.0928 -2.4302
H -2.3513 -1.3549 -0.7466
C -1.2436 2.3965 0.6376
C 2.4539 2.6195 0.5048
C -0.9881 0.9165 0.3981
H 1.5486 -0.4608 0.6601
H 0.0526 -4.6381 -2.0643
H -0.4978 -0.4630 2.0293
C -0.0546 -3.5839 -1.8528
C 1.3671 0.3438 1.3720
C -1.4002 -1.7284 -1.1048
C -0.3341 -0.8476 -1.2974
C 0.8697 -1.3603 -1.7795
O -1.6525 3.2123 -0.1475
H -1.1129 3.5393 2.4046
C -0.4709 0.6259 -1.0061

Harmonic vibrations (cm^-1): 20, 37, 50, 76, 95, 124, 150, 178, 223, 248, 252, 337, 348, 398, 411, 420, 474, 539, 556, 596, 628, 630, 636, 650, 652, 666, 710, 715, 747, 782, 801, 828, 857, 861, 904, 929, 973, 988, 990, 1005, 1007, 1019, 1051, 1070, 1106, 1165, 1174, 1182, 1202, 1213, 1222, 1230, 1262, 1292, 1320, 1334, 1340, 1354, 1359, 1374, 1387, 1402, 1480, 1486, 1502, 1534, 1632, 1654, 1801, 1843, 2176, 3034, 3055, 3062, 3101, 3108, 3109, 3167, 3168, 3187, 3196, 3208, 3459, 3625
Zero-point energy: 6.517 eV
Entropy at 298.15 K (vibrations below 60 cm^-1 counted as 60): 512.4 J/(mol K)
Rotational constants (GHz): 0.848, 0.303, 0.289